Bonds broken and formed, computed (isolated molecules, 298.15 K, bond dissociation enthalpies in kJ/mol, ±2 kJ/mol)

CCCC(=O)NCC=O + hydrogen fluoride (F) -> CCCF + O=CCNC=O: ΔH 70 kJ/mol
  broken: C-C in CCCC(=O)NCC=O 372, F-H in hydrogen fluoride (F) 570
  formed: C-F in CCCF 474, C-H in O=CCNC=O 398

CCCC(=O)NCCO + chlorine (ClCl) -> CCCC(=O)NCCl + OCCl: ΔH -88 kJ/mol
  broken: C-C in CCCC(=O)NCCO 346, Cl-Cl in chlorine (ClCl) 242
  formed: C-Cl in CCCC(=O)NCCl 328, C-Cl in OCCl 348